**Geometry, computed (gas phase, Å, at the energy minimum)**

18
C4H10N2O2
C 0.653 -0.824 -0.459
H 1.330 1.150 1.336
H 0.214 -1.399 -1.274
O 2.036 -0.643 -0.668
H -1.024 0.915 -2.479
H 0.571 1.283 -0.923
N -1.738 0.469 -1.907
N -1.382 0.523 -0.529
C 0.050 0.562 -0.282
C 0.312 0.793 1.201
H -1.803 1.364 -0.159
H -1.784 -0.502 -2.179
H -0.375 1.517 1.636
H 0.835 -0.803 2.607
C 0.139 -0.603 1.794
O 0.395 -1.525 0.724
H 2.448 -1.506 -0.582
H -0.878 -0.772 2.142
SMILES: NN[C@H]1CCO[C@@H]1O